# Geometry of O=C(Nc1cccnc1CO[C@@H]1CCSCCN1)c1cccnc1, C17H20N4O2S, computed (isolated molecules, Å, at the energy minimum)

44
O=C(Nc1cccnc1CO[C@@H]1CCSCCN1)c1cccnc1
H 2.72 -2.53 -5.31
H 3.55 -0.18 2.28
H 4.73 -2.00 -1.76
C 2.83 -1.02 -1.82
N 3.82 -2.34 -3.58
C -0.12 2.06 0.44
O -0.65 0.98 -0.32
C 2.39 1.01 3.67
S -4.69 -1.04 -0.58
H -4.99 0.02 1.56
H -3.13 -2.75 -0.66
H 0.45 2.66 -0.28
C 1.86 0.77 1.36
O 4.04 -0.77 0.21
C -3.11 -1.80 -0.13
N 2.00 0.24 0.06
C 1.27 1.82 3.80
C 2.70 0.46 2.43
H 1.01 2.25 4.76
C -4.78 0.37 0.55
C 1.70 -0.78 -2.61
C -1.41 0.03 0.47
H -3.09 -2.02 0.94
H -2.11 -0.47 -1.49
N 0.47 2.13 2.78
C 0.77 1.63 1.58
H 0.80 -1.17 -4.52
C -3.55 1.26 0.57
N -2.44 0.59 1.25
H 0.87 -0.18 -2.26
H 1.18 0.35 -0.51
H -3.79 2.17 1.12
H -1.05 -1.67 -0.77
H -0.71 -0.44 1.17
C 3.85 -1.80 -2.36
H -5.65 0.93 0.19
C 1.65 -1.33 -3.88
H -0.92 2.68 0.85
C -1.88 -1.00 -0.56
H -2.08 1.12 2.03
C 2.73 -2.09 -4.32
H 3.02 0.81 4.52
H -3.27 1.55 -0.44
C 3.03 -0.51 -0.42

Rotational constants (GHz): 0.255, 0.159, 0.106